Calculated isomers (isolated molecules, 298.15 K)

**C10H13NO2 (±0.6 kcal/mol)**

{"isomer": "C=C[C@H](OC(=O)CCC#N)C(=C)C", "enthalpy_above_the_lowest_of_these_kcal_per_mol": 40.7}
{"isomer": "CC(=O)NCOCc1ccccc1", "enthalpy_above_the_lowest_of_these_kcal_per_mol": 12.7}
{"isomer": "NCCCc1cccc(C(=O)O)c1", "enthalpy_above_the_lowest_of_these_kcal_per_mol": 0.0}

**C10H16N2O8S (±0.3 kcal/mol)**

{"isomer": "C[C@](CO)(O/C=N/OCCO)Oc1cnc(S(C)(=O)=O)o1", "enthalpy_above_the_lowest_of_these_kcal_per_mol": 1.7}
{"isomer": "C[C@](CO)(O/C=N\\OCCO)Oc1cnc(S(C)(=O)=O)o1", "enthalpy_above_the_lowest_of_these_kcal_per_mol": 0.0}

**C12H18N4O2 (±0.3 kcal/mol)**

{"isomer": "COc1nnc(/N=C\\[C@H]2CC[C@H]3OCC[C@@H]3C2)[nH]1", "enthalpy_above_the_lowest_of_these_kcal_per_mol": 3.7}
{"isomer": "COc1nnc(/N=C/[C@H]2CC[C@H]3OCC[C@H]3C2)[nH]1", "enthalpy_above_the_lowest_of_these_kcal_per_mol": 3.1}
{"isomer": "COc1nnc(/N=C/[C@H]2CC[C@@H]3OCC[C@H]3C2)[nH]1", "enthalpy_above_the_lowest_of_these_kcal_per_mol": 0.9}
{"isomer": "COc1nnc(/N=C\\[C@H]2CC[C@H]3OCC[C@H]3C2)[nH]1", "enthalpy_above_the_lowest_of_these_kcal_per_mol": 0.0}

**C7H11NO2 (±0.2 kcal/mol)**

{"isomer": "CC/C=N\\C(=O)CC(C)=O", "enthalpy_above_the_lowest_of_these_kcal_per_mol": 1.3}
{"isomer": "CC/C=N/C(=O)CC(C)=O", "enthalpy_above_the_lowest_of_these_kcal_per_mol": 0.0}